Geometry (calculated, isolated molecules, Å, at the energy minimum)

C=CCOc1nsc(OC(=O)c2cnsn2)n1, C8H6N4O3S2

23
C=CCOc1nsc(OC(=O)c2cnsn2)n1
C 3.164 3.192 3.706
C 2.528 2.034 3.550
C 2.466 1.316 2.248
O 1.077 1.091 1.948
C 0.850 0.408 0.832
N 1.806 -0.032 0.053
S 1.098 -0.826 -1.214
C -0.468 -0.491 -0.584
O -1.666 -0.847 -1.120
C -1.658 -1.554 -2.271
O -0.659 -1.899 -2.845
C -3.021 -1.857 -2.750
C -3.279 -2.631 -3.910
N -4.567 -2.775 -4.162
S -5.366 -1.973 -2.993
N -4.113 -1.424 -2.136
N -0.461 0.179 0.524
H 3.225 3.676 4.670
H 3.644 3.683 2.870
H 2.041 1.554 4.390
H 2.969 0.350 2.295
H 2.920 1.899 1.447
H -2.531 -3.074 -4.548

Rotational constants (GHz): 1.453, 0.133, 0.122

C=C(CF)CO/C=C/N, C6H10FNO

19
C=C(CF)CO/C=C/N
C 0.540 -2.825 0.573
C 0.792 -1.523 0.695
C 2.067 -1.027 1.294
F 1.785 -0.246 2.414
C -0.179 -0.477 0.246
O 0.473 0.331 -0.718
C -0.252 1.388 -1.187
C -1.515 1.701 -0.883
N -2.234 2.737 -1.525
H 1.237 -3.567 0.938
H -0.368 -3.181 0.104
H 2.605 -0.392 0.591
H 2.699 -1.853 1.613
H -1.070 -0.940 -0.187
H -0.482 0.143 1.095
H 0.322 1.964 -1.899
H -2.094 1.125 -0.177
H -1.642 3.292 -2.126
H -2.685 3.350 -0.862

Rotational constants (GHz): 3.251, 0.707, 0.640

CO[C@H]1CCCN([C@@H](C)c2ccc3ccccc3c2)CC1, C19H25NO

46
CO[C@H]1CCCN([C@@H](C)c2ccc3ccccc3c2)CC1
C -5.338 -0.723 -0.163
O -4.077 -0.170 -0.457
C -3.101 -0.399 0.556
C -2.800 -1.890 0.732
C -2.443 -2.581 -0.584
C -0.957 -2.547 -0.932
N -0.322 -1.292 -0.571
C 1.106 -1.265 -0.898
C 1.413 -1.175 -2.392
C 1.773 -0.182 -0.072
C 1.661 -0.273 1.341
C 2.224 0.667 2.159
C 2.928 1.773 1.614
C 3.513 2.771 2.430
C 4.179 3.831 1.868
C 4.290 3.937 0.465
C 3.737 2.979 -0.346
C 3.044 1.875 0.206
C 2.459 0.874 -0.614
C -1.055 -0.093 -0.975
C -1.898 0.446 0.176
H -5.661 -0.453 0.848
H -6.042 -0.310 -0.881
H -5.344 -1.813 -0.252
H -3.504 -0.018 1.504
H -3.677 -2.370 1.169
H -1.991 -1.996 1.456
H -3.021 -2.116 -1.383
H -2.748 -3.628 -0.553
H -0.852 -2.785 -2.002
H -0.435 -3.335 -0.379
H 1.500 -2.221 -0.537
H 2.487 -1.214 -2.569
H 1.029 -0.252 -2.825
H 0.957 -2.010 -2.922
H 1.107 -1.103 1.759
H 2.137 0.582 3.234
H 3.425 2.685 3.505
H 4.620 4.590 2.499
H 4.815 4.778 0.032
H 3.821 3.056 -1.423
H 2.565 0.972 -1.686
H -0.334 0.679 -1.244
H -1.674 -0.268 -1.862
H -1.244 0.542 1.044
H -2.269 1.441 -0.077

Rotational constants (GHz): 0.644, 0.153, 0.141

Cc1c(Oc2nnn[nH]2)nnc(C#N)c1C[N+](=O)[O-], C8H6N8O3

25
Cc1c(Oc2nnn[nH]2)nnc(C#N)c1C[N+](=O)[O-]
C -1.629 0.520 1.128
C -0.550 -0.091 0.296
C 0.188 0.704 -0.605
O -0.186 2.004 -0.647
C 0.389 2.913 -1.462
N -0.024 4.150 -1.481
N 0.771 4.764 -2.399
N 1.621 3.942 -2.912
N 1.395 2.749 -2.327
N 1.172 0.285 -1.369
N 1.544 -0.993 -1.322
C 0.904 -1.803 -0.492
C 1.362 -3.168 -0.490
N 1.673 -4.281 -0.441
C -0.161 -1.411 0.346
C -0.829 -2.397 1.251
N -0.562 -2.086 2.703
O 0.379 -1.360 2.968
O -1.312 -2.614 3.502
H -2.246 -0.232 1.611
H -1.183 1.144 1.903
H -2.261 1.161 0.518
H 1.912 1.909 -2.529
H -0.459 -3.409 1.104
H -1.910 -2.401 1.147

Rotational constants (GHz): 0.795, 0.211, 0.174